Effects of one substituent (calculated, gas phase, 298.15 K, machine-learned potential, ±2 kJ/mol)

**Bond dissociation enthalpy**

{"substituent": "vinyl", "molecule": "C=CC(C)(C)CC", "product": "C=C[C](C)CC + [CH3]", "bond_dissociation_enthalpy_kj_per_mol": 305}
{"substituent": "4-(trifluoromethyl)phenyl", "molecule": "CCC(C)(C)c1ccc(C(F)(F)F)cc1", "product": "CC[C](C)c1ccc(C(F)(F)F)cc1 + [CH3]", "bond_dissociation_enthalpy_kj_per_mol": 316}
{"substituent": "phenyl", "molecule": "CCC(C)(C)c1ccccc1", "product": "CC[C](C)c1ccccc1 + [CH3]", "bond_dissociation_enthalpy_kj_per_mol": 317}
{"substituent": "4-methoxyphenyl", "molecule": "CCC(C)(C)c1ccc(OC)cc1", "product": "CC[C](C)c1ccc(OC)cc1 + [CH3]", "bond_dissociation_enthalpy_kj_per_mol": 317}
{"substituent": "4-pyridyl", "molecule": "CCC(C)(C)c1ccncc1", "product": "CC[C](C)c1ccncc1 + [CH3]", "bond_dissociation_enthalpy_kj_per_mol": 318}
{"substituent": "acetyl", "molecule": "CCC(C)(C)C(C)=O", "product": "CC[C](C)C(C)=O + [CH3]", "bond_dissociation_enthalpy_kj_per_mol": 325}
{"substituent": "cyano", "molecule": "CCC(C)(C)C#N", "product": "CC[C](C)C#N + [CH3]", "bond_dissociation_enthalpy_kj_per_mol": 334}
{"substituent": "carboxy", "molecule": "CCC(C)(C)C(=O)O", "product": "CC[C](C)C(=O)O + [CH3]", "bond_dissociation_enthalpy_kj_per_mol": 335}
{"substituent": "carbamoyl", "molecule": "CCC(C)(C)C(N)=O", "product": "CC[C](C)C(N)=O + [CH3]", "bond_dissociation_enthalpy_kj_per_mol": 339}
{"substituent": "amino", "molecule": "CCC(C)(C)N", "product": "CC[C](C)N + [CH3]", "bond_dissociation_enthalpy_kj_per_mol": 343}
{"substituent": "methylthio", "molecule": "CCC(C)(C)SC", "product": "CC[C](C)SC + [CH3]", "bond_dissociation_enthalpy_kj_per_mol": 344}
{"substituent": "phenoxy", "molecule": "CCC(C)(C)Oc1ccccc1", "product": "CC[C](C)Oc1ccccc1 + [CH3]", "bond_dissociation_enthalpy_kj_per_mol": 353}
{"substituent": "cyclopropyl", "molecule": "CCC(C)(C)C1CC1", "product": "CC[C](C)C1CC1 + [CH3]", "bond_dissociation_enthalpy_kj_per_mol": 354}
{"substituent": "hydroxy", "molecule": "CCC(C)(C)O", "product": "CC[C](C)O + [CH3]", "bond_dissociation_enthalpy_kj_per_mol": 359}
{"substituent": "carboxymethyl", "molecule": "CCC(C)(C)CC(=O)O", "product": "CC[C](C)CC(=O)O + [CH3]", "bond_dissociation_enthalpy_kj_per_mol": 362}
{"substituent": "benzyl", "molecule": "CCC(C)(C)Cc1ccccc1", "product": "CC[C](C)Cc1ccccc1 + [CH3]", "bond_dissociation_enthalpy_kj_per_mol": 364}
{"substituent": "difluoromethyl", "molecule": "CCC(C)(C)C(F)F", "product": "CC[C](C)C(F)F + [CH3]", "bond_dissociation_enthalpy_kj_per_mol": 367}
{"substituent": "methoxymethyl", "molecule": "CCC(C)(C)COC", "product": "CC[C](C)COC + [CH3]", "bond_dissociation_enthalpy_kj_per_mol": 369}
{"substituent": "trifluoromethyl", "molecule": "CCC(C)(C)C(F)(F)F", "product": "CC[C](C)C(F)(F)F + [CH3]", "bond_dissociation_enthalpy_kj_per_mol": 370}
{"substituent": "cyanomethyl", "molecule": "CCC(C)(C)CC#N", "product": "CC[C](C)CC#N + [CH3]", "bond_dissociation_enthalpy_kj_per_mol": 371}

{"substituent": "isopropyl", "molecule": "CC(C)COC(=O)CO[N+](=O)[O-]", "product": "CC(C)CO[C]=O + [CH2]O[N+](=O)[O-]", "bond_dissociation_enthalpy_kj_per_mol": 379}
{"substituent": "vinyl", "molecule": "C=CCOC(=O)CO[N+](=O)[O-]", "product": "C=CCO[C]=O + [CH2]O[N+](=O)[O-]", "bond_dissociation_enthalpy_kj_per_mol": 379}
{"substituent": "acetoxy", "molecule": "CC(=O)OCOC(=O)CO[N+](=O)[O-]", "product": "CC(=O)OCO[C]=O + [CH2]O[N+](=O)[O-]", "bond_dissociation_enthalpy_kj_per_mol": 379}
{"substituent": "H", "molecule": "COC(=O)CO[N+](=O)[O-]", "product": "CO[C]=O + [CH2]O[N+](=O)[O-]", "bond_dissociation_enthalpy_kj_per_mol": 379}
{"substituent": "ethynyl", "molecule": "C#CCOC(=O)CO[N+](=O)[O-]", "product": "C#CCO[C]=O + [CH2]O[N+](=O)[O-]", "bond_dissociation_enthalpy_kj_per_mol": 379}
{"substituent": "benzyl", "molecule": "O=C(CO[N+](=O)[O-])OCCc1ccccc1", "product": "O=[C]OCCc1ccccc1 + [CH2]O[N+](=O)[O-]", "bond_dissociation_enthalpy_kj_per_mol": 382}
{"substituent": "formyl", "molecule": "O=CCOC(=O)CO[N+](=O)[O-]", "product": "O=[C]OCC=O + [CH2]O[N+](=O)[O-]", "bond_dissociation_enthalpy_kj_per_mol": 386}
{"substituent": "methoxycarbonyl", "molecule": "COC(=O)COC(=O)CO[N+](=O)[O-]", "product": "COC(=O)CO[C]=O + [CH2]O[N+](=O)[O-]", "bond_dissociation_enthalpy_kj_per_mol": 386}

**Hydration of the carbonyl group with O**

{"substituent": "mercapto", "molecule": "C=CCC(=O)CS", "product": "C=CCC(O)(O)CS", "reaction_enthalpy_kj_per_mol": -42}
{"substituent": "amino", "molecule": "C=CCC(=O)CN", "product": "C=CCC(O)(O)CN", "reaction_enthalpy_kj_per_mol": -42}
{"substituent": "chloro", "molecule": "C=CCC(=O)CCl", "product": "C=CCC(O)(O)CCl", "reaction_enthalpy_kj_per_mol": -41}
{"substituent": "dimethylamino", "molecule": "C=CCC(=O)CN(C)C", "product": "C=CCC(O)(O)CN(C)C", "reaction_enthalpy_kj_per_mol": -40}
{"substituent": "oxiranyl", "molecule": "C=CCC(=O)CC1CO1", "product": "C=CCC(O)(O)CC1CO1", "reaction_enthalpy_kj_per_mol": -40}
{"substituent": "bromo", "molecule": "C=CCC(=O)CBr", "product": "C=CCC(O)(O)CBr", "reaction_enthalpy_kj_per_mol": -40}
{"substituent": "ethynyl", "molecule": "C#CCC(=O)CC=C", "product": "C#CCC(O)(O)CC=C", "reaction_enthalpy_kj_per_mol": -37}
{"substituent": "phenyl", "molecule": "C=CCC(=O)Cc1ccccc1", "product": "C=CCC(O)(O)Cc1ccccc1", "reaction_enthalpy_kj_per_mol": -35}
{"substituent": "2-furyl", "molecule": "C=CCC(=O)Cc1ccco1", "product": "C=CCC(O)(O)Cc1ccco1", "reaction_enthalpy_kj_per_mol": -34}
{"substituent": "4-aminophenyl", "molecule": "C=CCC(=O)Cc1ccc(N)cc1", "product": "C=CCC(O)(O)Cc1ccc(N)cc1", "reaction_enthalpy_kj_per_mol": -32}
{"substituent": "trifluoromethyl", "molecule": "C=CCC(=O)CC(F)(F)F", "product": "C=CCC(O)(O)CC(F)(F)F", "reaction_enthalpy_kj_per_mol": -32}
{"substituent": "H", "molecule": "C=CCC(C)=O", "product": "C=CCC(C)(O)O", "reaction_enthalpy_kj_per_mol": -31}
{"substituent": "dimethylphosphino", "molecule": "C=CCC(=O)CP(C)C", "product": "C=CCC(O)(O)CP(C)C", "reaction_enthalpy_kj_per_mol": -30}
{"substituent": "isopropyl", "molecule": "C=CCC(=O)CC(C)C", "product": "C=CCC(O)(O)CC(C)C", "reaction_enthalpy_kj_per_mol": -21}